Electron affinities of radicals (calculated, isolated molecules, 298.15 K, ±0.02 eV)

radical,anion,electron affinity (eV)
CS(=O)(=O)OC=CC[O],CS(=O)(=O)OC=CC[O-],2.516
[CH2]S(=O)(=O)OC=CCO,[CH2-]S(=O)(=O)OC=CCO,2.917